Bond lengths and angles (computed, gas phase, atoms numbered as in the SMILES, hydrogens last)

CP(C)CC(=O)/C=C(\O)CO

bond: length (Å)
- C1-P2: 1.832
- P2-C3: 1.838
- P2-C4: 1.868
- C4-C5: 1.493
- C5=O6: 1.243
- C5-C7: 1.448
- C7=C8: 1.357
- C8-O9: 1.328
- C8-C10: 1.498
- C10-O11: 1.411

angle: value (degrees)
- C1-P2-C3: 99.4
- C1-P2-C4: 100.7
- C3-P2-C4: 101.9
- P2-C4-C5: 114.2
- C4-C5-O6: 120.2
- C4-C5-C7: 118.7
- O6-C5-C7: 121.1
- C5-C7-C8: 120.4
- C7-C8-O9: 123.0
- C7-C8-C10: 124.5
- O9-C8-C10: 112.5
- C8-C10-O11: 111.7

C=Cc1cc(=O)[nH]c(=O)[nH]1

bond: length (Å)
- C1=C2: 1.336
- C2-C3: 1.460
- C3:C4: 1.352
- C4:C5: 1.453
- C5=O6: 1.213
- C5:N7: 1.396
- N7:C8: 1.376
- C8=O9: 1.210
- C8:N10: 1.379
- N10:C3: 1.376

angle: value (degrees)
- C1-C2-C3: 125.9
- C2-C3-C4: 121.5
- C2-C3-N10: 118.5
- C4-C3-N10: 120.0
- C3-C4-C5: 120.7
- C4-C5-O6: 125.6
- C4-C5-N7: 113.9
- O6-C5-N7: 120.5
- C5-N7-C8: 127.4
- N7-C8-O9: 123.6
- N7-C8-N10: 113.7
- O9-C8-N10: 122.7
- C8-N10-C3: 124.4

O=[N+]([O-])[C@H]1SCCCC[C@H]1/N=N/c1ccc2c(c1)CCCO2

bond: length (Å)
- O1=N2: 1.218
- N2-O3: 1.223
- N2-C4: 1.512
- C4-S5: 1.797
- S5-C6: 1.811
- C6-C7: 1.523
- C7-C8: 1.528
- C8-C9: 1.533
- C9-C10: 1.529
- C10-N11: 1.468
- N11=N12: 1.247
- N12-C13: 1.421
- C13:C14: 1.400
- C14:C15: 1.378
- C15:C16: 1.401
- C16:C17: 1.396
- C17:C18: 1.394
- C17-C19: 1.506
- C19-C20: 1.522
- C20-C21: 1.513
- C21-O22: 1.427
- C10-C4: 1.530
- C18:C13: 1.387
- O22-C16: 1.359

angle: value (degrees)
- O1-N2-O3: 125.3
- O1-N2-C4: 116.8
- O3-N2-C4: 117.9
- N2-C4-S5: 110.4
- N2-C4-C10: 111.4
- S5-C4-C10: 117.6
- C4-S5-C6: 103.0
- S5-C6-C7: 115.6
- C6-C7-C8: 115.0
- C7-C8-C9: 115.4
- C8-C9-C10: 112.8
- C9-C10-N11: 108.9
- C9-C10-C4: 118.6
- N11-C10-C4: 106.2

O=[N+]([O-])[C@H]1SCCCC[C@@H]1/N=N/c1ccc2c(c1)CCCO2

bond: length (Å)
- O1=N2: 1.218
- N2-O3: 1.221
- N2-C4: 1.517
- C4-S5: 1.790
- S5-C6: 1.811
- C6-C7: 1.523
- C7-C8: 1.525
- C8-C9: 1.530
- C9-C10: 1.525
- C10-N11: 1.481
- N11=N12: 1.244
- N12-C13: 1.422
- C13:C14: 1.399
- C14:C15: 1.378
- C15:C16: 1.401
- C16:C17: 1.396
- C17:C18: 1.393
- C17-C19: 1.506
- C19-C20: 1.522
- C20-C21: 1.513
- C21-O22: 1.427
- C10-C4: 1.528
- C18:C13: 1.387
- O22-C16: 1.359

angle: value (degrees)
- O1-N2-O3: 125.7
- O1-N2-C4: 117.0
- O3-N2-C4: 117.3
- N2-C4-S5: 109.2
- N2-C4-C10: 108.4
- S5-C4-C10: 117.2
- C4-S5-C6: 103.3
- S5-C6-C7: 113.3
- C6-C7-C8: 115.5
- C7-C8-C9: 116.6
- C8-C9-C10: 112.4
- C9-C10-N11: 117.1
- C9-C10-C4: 114.5
- N11-C10-C4: 103.4